**Enthalpies of isomers (computed, gas phase, 298.15 K, ±0.3 kcal/mol)**

C17H20ClNO:

| isomer | enthalpy above the lowest of these (kcal/mol) |
| --- | --- |
| O=C[C@H](Cl)[C@H](c1[nH]cc2ccccc12)C1CCCCC1 | 0.0 |
| O=C[C@H](Cl)[C@@H](c1[nH]cc2ccccc12)C1CCCCC1 | 0.2 |

C11H12O3:

| isomer | enthalpy above the lowest of these (kcal/mol) |
| --- | --- |
| COC(=O)/C=C/c1ccc(OC)cc1 | 0.0 |
| COC(=O)/C=C\c1ccc(OC)cc1 | 4.9 |

C16H23F3NO2PS:

| isomer | enthalpy above the lowest of these (kcal/mol) |
| --- | --- |
| CO/C=C/[C@]1(P(C)C)C[C@H]2[C@H](C)N[C@@](C#CO)(C(F)(F)F)S[C@H]2C1 | 1.5 |
| CO/C=C/[C@]1(P(C)C)C[C@@H]2[C@@H](C1)S[C@](C#CO)(C(F)(F)F)N[C@H]2C | 1.0 |
| CO/C=C/[C@]1(P(C)C)C[C@@H]2[C@@H](C)N[C@@](C#CO)(C(F)(F)F)S[C@H]2C1 | 0.0 |
| CO/C=C/[C@]1(P(C)C)C[C@H]2[C@@H](C1)S[C@@](C#CO)(C(F)(F)F)N[C@H]2C | 2.4 |

C11H13NO2:

| isomer | enthalpy above the lowest of these (kcal/mol) |
| --- | --- |
| Cc1ccc([C@H](O)/C=C/C(N)=O)cc1 | 0.0 |
| Cc1ccc([C@H](O)/C=C\C(N)=O)cc1 | 0.1 |